# Geometry, computed (isolated molecules, Å, at the energy minimum)

19
C7H11N
H -1.3538 -0.0309 2.3076
C -1.0831 -1.2963 -0.2057
H -1.5028 -1.5208 3.2346
C -1.0817 -1.0858 2.3306
H 2.9793 3.4271 -0.8023
N 1.0045 1.0371 -2.0845
H -1.4540 -1.7972 -1.0957
C 0.1927 0.1122 -1.7147
H 2.6518 2.9736 -2.5770
H -1.3535 -2.8763 1.1655
H -0.2594 -0.4659 -2.5189
H -2.6902 -1.7706 1.0741
C -1.5978 -1.8125 1.1001
H 0.1715 0.2385 0.4876
C 1.6447 1.8340 -1.1317
H 1.4724 1.6669 -0.0732
H 0.0035 -1.1524 2.4014
C -0.2196 -0.2846 -0.3725
C 2.4754 2.8040 -1.5252

Structure: C=C/N=C\C=C\CC